**Computed bond strengths (gas phase, 298.15 K, from a machine-learned potential, ±0.5 kcal/mol)**

C1CCC2OCNC2SC1:

bond,radicals formed,bond dissociation enthalpy (kcal/mol)
C-H,C1CCC2OCN[C]2SC1 + hydrogen atom ([H]),86.9
C-H,[CH]1CCCC2OCNC2S1 + hydrogen atom ([H]),90.8
C-H,C1CC[C]2OCNC2SC1 + hydrogen atom ([H]),91.1
C-H,[CH]1NC2SCCCCC2O1 + hydrogen atom ([H]),91.4
N-H,C1CCC2OC[N]C2SC1 + hydrogen atom ([H]),92.6
C-H,[CH]1CCC2OCNC2SC1 + hydrogen atom ([H]),96.5
C-H,[CH]1CCSC2NCOC2C1 + hydrogen atom ([H]),97.3
C-H,[CH]1CCCSC2NCOC12 + hydrogen atom ([H]),97.4

C1CCC2OCOC2C1:

bond,radicals formed,bond dissociation enthalpy (kcal/mol)
C-H,[CH]1OC2CCCCC2O1 + hydrogen atom ([H]),93.2
C-H,C1CCC2OCO[C]2C1 + hydrogen atom ([H]),95.1
C-H,[CH]1CCC2OCOC2C1 + hydrogen atom ([H]),98.8
C-H,[CH]1CCCC2OCOC12 + hydrogen atom ([H]),99.0

C1CCC2SCC2C1:

bond,radicals formed,bond dissociation enthalpy (kcal/mol)
C-H,C1CCC2CS[C]2C1 + hydrogen atom ([H]),92.0
C-H,[CH]1SC2CCCCC12 + hydrogen atom ([H]),95.1
C-H,[CH]1CCCC2CSC12 + hydrogen atom ([H]),95.2
C-H,C1CCC2SC[C]2C1 + hydrogen atom ([H]),97.4
C-H,[CH]1CCCC2SCC12 + hydrogen atom ([H]),97.6
C-H,[CH]1CCC2SCC2C1 + hydrogen atom ([H]),97.9
C-H,[CH]1CCC2CSC2C1 + hydrogen atom ([H]),98.7

C1CCC2SCC2NC1:

bond,radicals formed,bond dissociation enthalpy (kcal/mol)
C-H,C1CCC2SC[C]2NC1 + hydrogen atom ([H]),90.2
C-H,C1CC[C]2SCC2NC1 + hydrogen atom ([H]),91.2
C-H,[CH]1CCCC2SCC2N1 + hydrogen atom ([H]),92.9
N-H,C1CCC2SCC2[N]C1 + hydrogen atom ([H]),93.0
C-H,[CH]1SC2CCCCNC12 + hydrogen atom ([H]),93.7
C-H,[CH]1CCNC2CSC2C1 + hydrogen atom ([H]),97.2
C-H,[CH]1CCC2SCC2NC1 + hydrogen atom ([H]),97.8
C-H,[CH]1CCCNC2CSC12 + hydrogen atom ([H]),98.5